Calculated enthalpies of isomers of C8H13NO3 (gas phase, 298.15 K, machine-learned potential, ±0.9 kJ/mol)

isomer: relative enthalpy (kJ/mol)
C/N=C(/CC(C)=O)CC(=O)OC: 0
C/N=C(\CC(C)=O)CC(=O)OC: 0